## Computed electron affinities of radicals (gas phase, 298.15 K, ±0.4 kcal/mol)

radical	anion	electron affinity (kcal/mol)
C=CC(=O)[CH]N(C)C	C=CC(=O)[CH-]N(C)C	32.7
C=CC(=O)[CH]O	C=CC(=O)[CH-]O	39.1
C=C(C)[CH]C(=O)OC	C=C(C)[CH-]C(=O)OC	39.2
C=C(C)[CH]C=O	C=C(C)[CH-]C=O	43.4
C=CC(=O)[CH]CC	C=CC(=O)[CH-]CC	43.9
C=CC(=O)[CH]SC	C=CC(=O)[CH-]SC	45.5
C=CC(=O)[CH]C(=C)C	C=CC(=O)[CH-]C(=C)C	46.2
C#CC[CH]C(=O)c1ccccc1	C#CC[CH-]C(=O)c1ccccc1	50.6
C=C(C)C(=O)[CH][Si](C)(C)C	C=C(C)C(=O)[CH-][Si](C)(C)C	53.3
C=CC(=O)[CH]CF	C=CC(=O)[CH-]CF	54.2
C=CC(=O)C[O]	C=CC(=O)C[O-]	54.7
C=C(C)[CH]C(=O)c1ccc([N+](=O)[O-])cc1	C=C(C)[CH-]C(=O)c1ccc([N+](=O)[O-])cc1	59.0
C#CC[CH]C(=O)Cl	C#CC[CH-]C(=O)Cl	60.7
[C]#CCCC(=O)c1ccccc1	[C-]#CCCC(=O)c1ccccc1	72.9
[C]#CCCC(=O)Cl	[C-]#CCCC(=O)Cl	75.3